Calculated enthalpies of homolysis of COC(=O)C1=CC2C=CCC1C2 (gas phase, 298.15 K, ±0.02 eV)

bond: radicals formed; enthalpy of homolysis (eV)
C-H: COC(=O)C1=CC2C=C[CH]C1C2 + [H] (hydrogen atom); 3.658
C-O: [CH3] (methyl radical) + [O]C(=O)C1=CC2C=CCC1C2; 3.790
C-H: [CH2]OC(=O)C1=CC2C=CCC1C2 + [H] (hydrogen atom); 4.286
C-O: C[O] (methoxy radical) + O=[C]C1=CC2C=CCC1C2; 4.312
C-H: COC(=O)C1=CC2[CH]C1CC=C2 + [H] (hydrogen atom); 4.461
C-H: COC(=O)C1=CC2C=CC[C]1C2 + [H] (hydrogen atom); 4.512
C-H: COC(=O)C1=C[C]2C=CCC1C2 + [H] (hydrogen atom); 4.513
C-H: COC(=O)C1=CC2C=[C]CC1C2 + [H] (hydrogen atom); 4.729
C-H: COC(=O)C1=CC2[C]=CCC1C2 + [H] (hydrogen atom); 4.781
C-C: CO[C]=O + [C]1=CC2C=CCC1C2; 4.795
C-H: COC(=O)C1=[C]C2C=CCC1C2 + [H] (hydrogen atom); 4.972